Distorted molecules: computed positions (Å), displacements from the relaxed shape (Å), forces (eV/Å, ±0.009) and work on the way back, half of force times distance (eV); atoms in the order of the SMILES, hydrogens last

# N#Cc1ccc([C@H](O)Cc2ccc(Cl)cc2)cc1

atom x y z dx dy dz Fx Fy Fz work
N1 -5.424 1.369 -0.842 0.010 0.053 -0.010 2.686 -0.707 1.546 0.013
C2 -4.408 1.032 -0.322 0.013 0.042 0.054 -1.727 -0.851 -1.813 0.078
C3 -3.107 0.492 0.247 0.058 -0.097 0.057 -4.529 1.599 -3.838 0.318
C4 -2.733 1.398 1.136 -0.113 0.088 -0.119 6.797 -2.229 5.946 0.836
C5 -1.445 0.888 1.895 -0.040 -0.032 0.096 -2.069 -2.985 -6.781 0.236
C6 -0.687 -0.311 1.254 0.040 -0.121 -0.040 -4.025 4.470 1.810 0.387
C7 0.663 -0.588 1.783 0.042 -0.012 -0.069 -0.095 -0.617 1.884 0.063
O8 0.683 -0.264 3.229 -0.021 0.096 -0.023 -2.945 -2.803 1.032 0.115
C9 1.817 0.279 1.167 0.071 0.018 -0.070 -2.924 1.103 3.600 0.220
C10 1.841 0.207 -0.217 -0.016 0.149 0.029 2.088 -6.248 -5.210 0.558
C11 1.203 0.934 -1.193 -0.050 -0.004 -0.050 -0.387 2.824 8.709 0.214
C12 1.249 0.671 -2.443 -0.060 -0.047 0.071 1.004 -1.432 -5.946 0.208
C13 1.951 -0.341 -3.067 -0.023 0.062 -0.075 -0.490 -0.179 6.848 0.257
Cl14 2.042 -0.628 -4.598 -0.006 0.060 0.100 0.244 -0.602 -5.590 0.298
C15 2.496 -1.232 -2.140 -0.090 0.064 -0.017 3.052 -4.835 -1.710 0.278
C16 2.437 -1.154 -0.803 -0.086 -0.097 -0.047 0.275 4.267 4.537 0.325
C17 -1.347 -1.042 0.243 -0.066 -0.139 0.010 3.621 0.052 -0.085 0.124
C18 -2.477 -0.582 -0.394 0.015 -0.062 -0.071 0.464 0.590 3.093 0.125
H19 -3.258 2.161 1.668 -0.109 -0.006 0.023 -0.586 0.388 -0.571 -0.024
H20 -0.997 1.428 2.614 -0.020 -0.044 -0.009 1.376 1.694 2.462 0.062
H21 0.811 -1.681 1.717 0.005 -0.051 0.100 0.577 0.423 -0.416 0.030
H22 -0.114 -0.900 3.719 -0.126 -0.028 0.042 3.438 2.725 -2.272 0.302
H23 2.650 0.014 1.742 -0.022 0.040 0.007 1.675 -0.579 0.236 0.029
H24 1.573 1.290 1.497 0.020 -0.019 0.026 -0.115 0.214 0.088 0.002
H25 0.727 1.836 -0.694 -0.001 0.030 0.073 0.165 -0.754 -1.496 0.066
H26 0.870 1.335 -3.098 0.027 -0.068 0.109 -1.697 2.271 -2.029 0.211
H27 3.141 -2.223 -2.488 0.033 -0.066 0.027 -1.798 2.680 0.281 0.114
H28 3.099 -1.735 -0.017 0.094 0.012 0.059 -1.611 0.726 -2.054 0.132
H29 -0.570 -1.778 -0.093 0.185 -0.018 0.075 -1.678 -0.068 -0.470 0.172
H30 -3.060 -1.122 -1.043 -0.139 -0.050 0.105 -0.787 -1.138 -1.794 0.011

Sum of the work: 5.760 eV. Energy above the relaxed shape: 6.082 eV

# C=C[C@H](OC/C=C/c1cccs1)[S@@](C)=O

atom x y z dx dy dz Fx Fy Fz work
C1 -1.865 -2.927 1.922 -0.014 0.008 0.005 1.446 0.314 -0.058 0.009
C2 -0.564 -2.561 1.847 0.011 -0.001 0.024 -1.875 0.398 -0.553 0.017
C3 -0.167 -1.241 1.252 -0.024 0.007 -0.001 0.241 -0.643 1.132 0.006
O4 1.032 -1.335 0.594 -0.022 0.008 0.066 0.659 -0.439 -2.692 0.098
C5 0.846 -1.691 -0.830 -0.005 0.013 0.002 0.555 -0.865 0.231 0.007
C6 0.338 -0.551 -1.696 -0.030 0.021 -0.009 1.025 -2.835 1.639 0.053
C7 0.319 0.671 -1.278 -0.016 -0.032 0.005 0.078 2.903 0.232 0.046
C8 -0.102 1.804 -2.090 0.026 -0.027 -0.022 -0.554 1.515 0.849 0.037
C9 -0.254 3.121 -1.645 -0.033 -0.007 -0.017 1.137 -0.304 1.084 0.027
C10 -0.720 4.038 -2.638 0.001 0.019 -0.023 0.024 -2.065 0.432 0.025
C11 -1.041 3.403 -3.796 -0.040 0.019 -0.005 0.916 -1.570 0.884 0.035
S12 -0.643 1.684 -3.691 0.016 -0.022 0.015 -0.549 0.838 -1.001 0.021
S13 0.092 -0.033 2.589 0.007 -0.026 -0.008 0.410 2.030 -0.223 0.024
C14 1.617 -0.736 3.274 0.047 -0.008 -0.025 -2.264 -0.240 1.425 0.070
O15 0.495 1.281 1.920 -0.007 0.017 -0.037 -0.433 -1.533 0.737 0.025
H16 -2.673 -2.309 1.571 -0.024 -0.008 0.017 -0.011 0.179 -0.052 0.001
H17 -2.103 -3.874 2.336 0.023 0.006 -0.023 -0.339 -0.624 0.295 0.009
H18 0.224 -3.218 2.158 0.003 -0.013 -0.018 0.274 -0.156 0.173 0.000
H19 -0.948 -0.795 0.657 -0.009 0.002 0.006 -0.413 0.154 -0.265 -0.001
H20 0.146 -2.583 -0.920 -0.007 -0.035 -0.028 0.723 0.958 0.291 0.023
H21 1.864 -2.049 -1.200 0.045 0.012 -0.018 -1.248 0.524 0.629 0.031
H22 0.047 -0.870 -2.641 0.002 -0.022 0.046 -0.604 -0.282 -1.687 0.036
H23 0.671 0.942 -0.291 0.013 -0.011 -0.014 -0.067 -0.097 0.160 0.001
H24 0.076 3.406 -0.605 0.018 -0.006 0.018 -0.541 -0.297 -1.294 0.016
H25 -0.870 5.050 -2.450 -0.003 -0.026 0.011 -0.195 1.528 0.165 0.019
H26 -1.408 3.799 -4.692 -0.019 -0.011 0.009 -0.427 0.406 -1.032 0.003
H27 1.881 -0.040 4.066 -0.002 0.015 -0.027 0.167 -0.088 -0.064 0.000
H28 1.305 -1.710 3.711 -0.037 0.000 0.002 0.555 0.517 -0.289 0.011
H29 2.313 -0.790 2.504 -0.013 -0.004 -0.015 1.309 -0.227 -1.153 -0.001

Sum of the work: 0.647 eV. Energy above the relaxed shape: 0.651 eV

# CO/C(CC(F)(F)F)=N\CC(N)=O

atom x y z dx dy dz Fx Fy Fz work
C1 1.710 0.410 2.148 0.046 -0.061 -0.050 -0.529 3.596 2.336 0.180
O2 1.279 0.586 0.840 0.097 -0.047 -0.025 -2.907 -1.909 -0.762 0.087
C3 0.012 0.007 0.538 -0.012 -0.043 0.057 -0.260 2.348 -4.304 0.172
C4 -0.761 -1.026 1.319 -0.144 -0.019 -0.022 6.460 -1.030 0.917 0.465
C5 -0.107 -2.496 0.999 -0.005 -0.099 -0.044 -1.448 3.155 5.371 0.271
F6 1.229 -2.552 1.360 0.007 -0.057 0.132 -1.410 0.073 -1.858 0.130
F7 -0.496 -2.769 -0.154 -0.141 0.001 0.053 0.940 -1.544 -3.915 0.171
F8 -0.683 -3.389 1.824 -0.001 -0.102 -0.033 0.022 -0.228 0.184 -0.009
N9 -0.566 0.381 -0.607 -0.048 0.026 0.015 1.559 0.035 2.479 0.018
C10 0.109 1.430 -1.430 -0.037 0.073 0.007 5.013 -1.846 3.971 0.146
C11 -0.500 1.689 -2.652 0.094 0.046 0.078 -3.611 2.087 -8.047 0.436
N12 -1.666 0.905 -2.850 0.019 0.026 0.102 0.590 0.875 -0.611 0.014
O13 -0.124 2.522 -3.620 0.072 0.019 -0.127 -1.216 -3.566 4.872 0.387
H14 2.580 1.081 2.200 -0.005 0.038 -0.040 0.110 -0.782 0.188 0.019
H15 1.887 -0.566 2.503 0.009 0.005 0.081 0.358 -1.191 -0.114 0.006
H16 0.988 0.936 2.904 0.031 0.057 -0.016 0.864 -1.033 -1.252 0.006
H17 -0.506 -0.833 2.347 -0.030 -0.003 -0.057 -0.732 -0.152 0.654 0.007
H18 -1.729 -0.950 1.035 -0.048 0.062 -0.088 -2.866 -0.184 -0.587 -0.089
H19 0.376 2.331 -0.847 0.130 0.027 0.057 -0.559 -0.235 -0.250 0.047
H20 1.204 1.037 -1.657 0.047 -0.007 0.048 -1.949 0.657 0.196 0.043
H21 -2.229 1.004 -3.703 -0.023 -0.012 0.094 0.928 0.245 0.621 -0.017
H22 -2.006 0.215 -2.184 -0.056 0.024 0.087 0.641 0.628 -0.089 0.014

Sum of the work: 2.504 eV. Energy above the relaxed shape: 2.569 eV

# NC[C@H]1CC[C@@H]1c1ccc(Cl)cc1

atom x y z dx dy dz Fx Fy Fz work
N1 -1.344 1.740 -1.861 -0.004 0.034 -0.020 -1.466 -0.394 1.788 0.022
C2 -0.364 2.413 -1.038 0.013 -0.017 -0.022 0.104 1.182 1.012 0.021
C3 0.681 1.534 -0.353 0.018 -0.035 -0.019 0.085 0.897 0.445 0.019
C4 1.633 2.184 0.762 0.023 -0.014 0.050 -0.996 -0.143 -1.845 0.057
C5 1.516 0.897 1.554 0.023 0.002 0.024 -1.104 -0.308 -1.998 0.037
C6 0.167 0.598 0.742 -0.012 0.009 -0.029 0.513 -0.343 1.480 0.026
C7 -0.149 -0.837 0.435 0.039 -0.017 0.009 -2.658 0.707 0.542 0.055
C8 0.691 -1.665 -0.257 -0.011 -0.011 -0.001 1.443 -0.152 -0.323 0.007
C9 0.355 -2.959 -0.581 -0.002 -0.002 0.008 -0.405 0.155 0.046 0.000
C10 -0.894 -3.464 -0.248 0.003 -0.025 -0.015 0.379 -0.036 -0.039 -0.001
Cl11 -1.301 -5.059 -0.667 0.032 0.005 -0.022 -0.131 -0.953 -0.297 0.001
C12 -1.805 -2.713 0.425 -0.003 -0.076 -0.020 0.492 3.608 0.871 0.147
C13 -1.440 -1.337 0.745 -0.002 -0.002 -0.024 0.139 -1.503 -0.006 -0.001
H14 -1.803 0.981 -1.316 -0.024 0.009 -0.018 0.414 0.868 -0.484 -0.003
H15 -0.911 1.274 -2.601 -0.048 0.033 0.001 0.857 -0.719 -1.421 0.033
H16 0.111 3.207 -1.646 -0.002 0.029 -0.002 -0.044 -0.451 0.194 0.007
H17 -0.904 2.984 -0.219 0.029 0.002 0.034 0.428 -0.649 -0.840 0.009
H18 1.258 0.967 -1.094 0.015 -0.047 -0.016 0.063 0.147 0.158 0.004
H19 1.124 3.029 1.222 0.003 0.000 0.002 0.018 -0.035 0.100 0.000
H20 2.564 2.492 0.339 -0.035 -0.020 -0.045 0.815 0.234 0.210 0.021
H21 1.459 0.968 2.588 0.020 0.003 -0.026 -0.181 0.049 1.877 0.026
H22 2.250 0.162 1.272 -0.022 -0.023 0.016 0.400 -0.197 -0.105 0.003
H23 -0.675 1.085 1.298 -0.020 0.027 -0.003 0.526 -0.421 -0.529 0.010
H24 1.681 -1.298 -0.526 0.001 -0.013 0.010 -0.169 -0.143 -0.043 -0.001
H25 1.027 -3.574 -1.115 -0.020 0.024 0.001 0.607 -0.517 -0.420 0.012
H26 -2.774 -3.040 0.709 -0.002 -0.013 -0.005 -0.525 -0.484 0.046 -0.004
H27 -2.152 -0.706 1.302 -0.010 0.001 0.002 0.396 -0.401 -0.416 0.003

Sum of the work: 0.509 eV. Energy above the relaxed shape: 0.517 eV